**Calculated conformers of O=S(=O)(c1ccccc1)[C@H]1CCCS1 (gas phase, atoms numbered as in the SMILES, hydrogens last, ±0.004 eV)**

{"conformer": "1", "shape": "O1-S2-C4-C5 -155°; O1-S2-C10-C11 69°", "energy_above_the_lowest_ev": 0.000}
{"conformer": "2", "shape": "O1-S2-C4-C5 -18°; O1-S2-C10-C11 59°", "energy_above_the_lowest_ev": 0.021}
{"conformer": "3", "shape": "O1-S2-C4-C5 27°; O1-S2-C10-C11 66°", "energy_above_the_lowest_ev": 0.026}
{"conformer": "4", "shape": "O1-S2-C4-C5 -149°; O1-S2-C10-C11 -176°", "energy_above_the_lowest_ev": 0.038}
{"conformer": "5", "shape": "O1-S2-C4-C5 -33°; O1-S2-C10-C11 -178°", "energy_above_the_lowest_ev": 0.052}